**Calculated bonds broken and formed (isolated molecules, 298.15 K, bond dissociation enthalpies in kJ/mol, from a machine-learned potential, ±3 kJ/mol)**

COc1ccc(C(N)=O)cc1SC + chloromethane (CCl) -> methane (C) + CSc1cc(C(N)=O)ccc1OCCl
Broken: H-C in COc1ccc(C(N)=O)cc1SC 410.5, C-Cl in chloromethane (CCl) 349.7
Formed: H-C in methane (C) 438.0, C-Cl in CSc1cc(C(N)=O)ccc1OCCl 347.3
ΔH = 760.2 - 785.3 = -25.1 kJ/mol